**Calculated enthalpies of isomers of C10H16S (gas phase, 298.15 K, machine-learned potential, ±0.9 kJ/mol)**

| isomer | ΔH relative to the lowest isomer listed (kJ/mol) |
| --- | --- |
| C1C[C@@H]2CSCC[C@]23C[C@@H]3C1 | 0.0 |
| C1C[C@@H]2CSCC[C@@]23C[C@H]3C1 | 10.4 |
| C1C[C@@H]2CSCC[C@@]23C[C@@H]3C1 | 162.4 |